Enthalpies of isomers, calculated (isolated molecules, 298.15 K):

**C9H9BrF2O (±2 kJ/mol)**

isomer	relative enthalpy (kJ/mol)
FC(F)C[C@@H](Br)Oc1ccccc1	0
C[C@@H]1C[C@@H](C(F)F)c2occ(Br)c21	66

**C11H10N4O2S (±1.2 kJ/mol)**

isomer	relative enthalpy (kJ/mol)
C[C@@H]1Oc2ccccc2[C@H]1NC(=O)c1nnsn1	0
C[C@@H]1Oc2ccccc2[C@@H]1NC(=O)c1nnsn1	1

**C19H27N3OS (±1.4 kJ/mol)**

isomer	relative enthalpy (kJ/mol)
C=C[C@H]1CC[C@H](N(C[C@@H](C)S)c2ccnc3nc(CC)oc23)CC1	0
C=C[C@H]1CC[C@@H](N(C[C@@H](C)S)c2ccnc3nc(CC)oc23)CC1	0